Bond dissociation enthalpy by substituent, computed (isolated molecules, 298.15 K, ±2 kJ/mol)

substituent: molecule | product | bond dissociation enthalpy (kJ/mol)
acetoxy: CCC1CCN(OC(C)=O)CC1 | CC[C]1CCN(OC(C)=O)CC1 + [H] | 406.9
hydroxy: CCC1CCN(O)CC1 | CC[C]1CCN(O)CC1 + [H] | 408.9
mercapto: CCC1CCN(S)CC1 | CC[C]1CCN(S)CC1 + [H] | 409.0
nitro: CCC1CCN([N+](=O)[O-])CC1 | CC[C]1CCN([N+](=O)[O-])CC1 + [H] | 409.0
chloro: CCC1CCN(Cl)CC1 | CC[C]1CCN(Cl)CC1 + [H] | 409.3
acetamido: CCC1CCN(NC(C)=O)CC1 | CC[C]1CCN(NC(C)=O)CC1 + [H] | 409.5
methylthio: CCC1CCN(SC)CC1 | CC[C]1CCN(SC)CC1 + [H] | 409.8
cyano: CCC1CCN(C#N)CC1 | CC[C]1CCN(C#N)CC1 + [H] | 410.0

vinyl: C=CCC(=O)CC#N | [CH2]C=C + N#CC[C]=O | 300.3
methylthio: CSCC(=O)CC#N | [CH2]SC + N#CC[C]=O | 331.0
azidocarbonyl: N#CCC(=O)CC(=O)N=[N+]=[N-] | N#CC[C]=O + [CH2]C(=O)N=[N+]=[N-] | 335.1
acetamido: CC(=O)NCC(=O)CC#N | [CH2]NC(C)=O + N#CC[C]=O | 336.3
acetyl: CC(=O)CC(=O)CC#N | [CH2]C(C)=O + N#CC[C]=O | 339.1
carboxy: N#CCC(=O)CC(=O)O | N#CC[C]=O + [CH2]C(=O)O | 339.9
methyl: CCC(=O)CC#N | [CH2]C + N#CC[C]=O | 362.6
aminomethyl: N#CCC(=O)CCN | N#CC[C]=O + [CH2]CN | 369.4

H: CC(=O)SCC#N | C[C]=O + N#CC[S] | 317.9
fluoro: N#CCSC(=O)CF | N#CC[S] + O=[C]CF | 320.2
fluoromethyl: N#CCSC(=O)CCF | N#CC[S] + O=[C]CCF | 320.7
2-thienyl: N#CCSC(=O)Cc1cccs1 | N#CC[S] + O=[C]Cc1cccs1 | 321.6
carboxymethyl: N#CCSC(=O)CCC(=O)O | N#CC[S] + O=[C]CCC(=O)O | 323.4
trimethylsilyl: C[Si](C)(C)CC(=O)SCC#N | C[Si](C)(C)C[C]=O + N#CC[S] | 324.6